Conformers (computed, isolated molecules, atoms numbered as in the SMILES, hydrogens last, ±0.004 eV)

C#Cc1ccccc1C(=O)[C@]12CCC[C@@H](B(O)O)[C@@H]1OCC2

conformer: shape | energy above the lowest (eV)
1: C7-C8-C9-O10 125°; C8-C9-C11-C12 -34°; C14-C15-B16-O17 -31°; C15-B16-O17-H35 -178°; C15-B16-O18-H36 -1°; C9 on C11 axial; C22 on C11 equatorial; B16 on C15 equatorial; O20 on C19 equatorial; hydrogen bond O18-H···O20 1.92 Å | 0.000
2: C7-C8-C9-O10 -116°; C8-C9-C11-C12 -102°; C14-C15-B16-O17 150°; C15-B16-O17-H35 -1°; C15-B16-O18-H36 -177°; C9 on C11 axial; C22 on C11 equatorial; B16 on C15 equatorial; O20 on C19 equatorial; hydrogen bond O17-H···O20 1.93 Å | 0.057
3: C7-C8-C9-O10 -120°; C8-C9-C11-C12 112°; C14-C15-B16-O17 -136°; C15-B16-O17-H35 -3°; C15-B16-O18-H36 178°; C9 on C11 axial; C22 on C11 equatorial; B16 on C15 equatorial; O20 on C19 equatorial | 0.193
4: C7-C8-C9-O10 102°; C8-C9-C11-C12 -173°; C14-C15-B16-O17 55°; C15-B16-O17-H35 178°; C15-B16-O18-H36 -179°; C9 on C11 axial; C22 on C11 equatorial; B16 on C15 equatorial; O20 on C19 equatorial | 0.256

CC(=O)NN1CCN(C(=O)O)CC1

1: C1-C2-N4-N5 180°; C2-N4-N5-C6 -63°; C7-N8-C9-O10 4°; N8-C9-O11-H22 -179° | 0.000
2: C1-C2-N4-N5 173°; C2-N4-N5-C6 155°; C7-N8-C9-O10 6°; N8-C9-O11-H22 -179° | 0.075
3: C1-C2-N4-N5 -180°; C2-N4-N5-C6 -70°; C7-N8-C9-O10 -3°; N8-C9-O11-H22 179° | 0.187
4: C1-C2-N4-N5 0°; C2-N4-N5-C6 -74°; C7-N8-C9-O10 4°; N8-C9-O11-H22 -179° | 0.203